# Vibrations (calculated, isolated molecules, harmonic)

## CC(=O)NCC(=O)OC(=O)CCCO, C8H13NO5

Frequencies (harmonic, cm-1): 22, 44, 57, 62, 78, 94, 112, 132, 164, 187, 200, 272, 283, 333, 333, 418, 458, 473, 492, 543, 561, 572, 614, 657, 717, 764, 790, 853, 874, 878, 932, 982, 1010, 1041, 1059, 1064, 1098, 1116, 1128, 1150, 1189, 1226, 1249, 1278, 1307, 1314, 1343, 1372, 1390, 1401, 1409, 1459, 1475, 1480, 1481, 1492, 1495, 1545, 1557, 1742, 1805, 1879, 3011, 3046, 3058, 3061, 3085, 3088, 3105, 3144, 3144, 3153, 3157, 3658, 3743
Zero-point energy: 573.9 kJ/mol
Entropy at 298.15 K (vibrations below 60 cm^-1 counted as 60): 524.4 J/(mol K)
Rotational constants (GHz): 1.164, 0.463, 0.381

## CC(=O)OCCCCCF, C7H13FO2

Frequencies (harmonic, cm-1): 32, 47, 50, 77, 93, 127, 135, 182, 270, 309, 334, 392, 475, 536, 613, 666, 746, 784, 858, 898, 911, 993, 1003, 1053, 1069, 1073, 1094, 1103, 1133, 1180, 1234, 1257, 1281, 1294, 1319, 1339, 1348, 1367, 1406, 1419, 1429, 1436, 1480, 1481, 1488, 1498, 1500, 1516, 1523, 1797, 3024, 3034, 3042, 3053, 3066, 3066, 3076, 3083, 3097, 3112, 3136, 3141, 3182
Zero-point energy: 518.9 kJ/mol
Entropy at 298.15 K (vibrations below 60 cm^-1 counted as 60): 459.4 J/(mol K)
Rotational constants (GHz): 4.510, 0.383, 0.372

## CC(C)(C(=O)O)c1ccns1, C7H9NO2S

Frequencies (harmonic, cm-1): 17, 36, 99, 181, 224, 238, 259, 287, 319, 351, 355, 484, 499, 556, 590, 628, 646, 698, 766, 784, 820, 834, 850, 927, 962, 969, 1033, 1056, 1100, 1149, 1207, 1245, 1264, 1269, 1327, 1370, 1408, 1428, 1453, 1489, 1493, 1507, 1519, 1550, 1809, 3045, 3052, 3122, 3131, 3141, 3151, 3203, 3225, 3773
Zero-point energy: 406.1 kJ/mol
Entropy at 298.15 K (vibrations below 60 cm^-1 counted as 60): 427.8 J/(mol K)
Rotational constants (GHz): 1.663, 0.733, 0.688

## CP(C)/C=C/C=C/C=C/B(O)O, C8H14BO2P

Frequencies (harmonic, cm-1): 25, 43, 44, 56, 113, 123, 158, 177, 198, 206, 224, 237, 267, 301, 314, 385, 387, 455, 510, 523, 559, 562, 653, 688, 722, 788, 799, 830, 848, 848, 890, 907, 930, 961, 968, 1007, 1011, 1034, 1041, 1146, 1151, 1186, 1247, 1302, 1313, 1314, 1327, 1331, 1336, 1392, 1425, 1467, 1467, 1476, 1482, 1609, 1661, 1670, 3024, 3026, 3092, 3112, 3112, 3113, 3130, 3130, 3140, 3142, 3149, 3153, 3865, 3897
Zero-point energy: 551.4 kJ/mol
Entropy at 298.15 K (vibrations below 60 cm^-1 counted as 60): 518.3 J/(mol K)
Rotational constants (GHz): 3.363, 0.166, 0.165

## C#CCC(=O)c1cnc2cc(C(F)F)c(O)c(SC)c2c1, C15H11F2NO2S

Frequencies (harmonic, cm-1): 23, 45, 46, 62, 68, 84, 107, 115, 127, 146, 158, 170, 201, 234, 253, 294, 311, 325, 333, 342, 386, 398, 437, 463, 480, 498, 542, 552, 577, 581, 621, 639, 652, 656, 669, 694, 718, 738, 764, 783, 800, 870, 920, 925, 949, 955, 974, 979, 985, 998, 1007, 1065, 1095, 1113, 1176, 1192, 1211, 1236, 1262, 1282, 1306, 1322, 1359, 1361, 1385, 1397, 1411, 1424, 1461, 1470, 1474, 1482, 1488, 1526, 1612, 1649, 1670, 1749, 2176, 3049, 3049, 3121, 3121, 3146, 3154, 3193, 3199, 3224, 3459, 3640
Zero-point energy: 600.3 kJ/mol
Entropy at 298.15 K (vibrations below 60 cm^-1 counted as 60): 607.0 J/(mol K)
Rotational constants (GHz): 0.485, 0.179, 0.140